**Bond strengths (calculated, isolated molecules, 298.15 K, some bonds left out, machine-learned potential, ±2 kJ/mol)**

**CCC#CCNC(C)=O**

bond: radicals formed, bond dissociation enthalpy (kJ/mol)
C-C: [CH3] + [CH2]C#CCNC(C)=O, 329.9
C-C: [CH2]C + [C]#CCNC(C)=O, 522.4
C-C: [C]#CCC + [CH2]NC(C)=O, 485.5
C-N: [CH2]C#CCC + CC([NH])=O, 344.5
C-N: CCC#CC[NH] + C[C]=O, 403.3
C-C: CCC#CCN[C]=O + [CH3], 369.9
C-H: [CH2]CC#CCNC(C)=O + [H], 428.4
C-H: C[CH]C#CCNC(C)=O + [H], 371.1
C-H: CCC#C[CH]NC(C)=O + [H], 344.0
N-H: CCC#CC[N]C(C)=O + [H], 453.2
C-H: [CH2]C(=O)NCC#CCC + [H], 412.2

**FC(F)(F)N1CCC(Br)CC1**

C-F: [F] + F[C](F)N1CCC(Br)CC1, 523.2
C-N: F[C](F)F + BrC1CC[N]CC1, 406.0
C-Br: FC(F)(F)N1CC[CH]CC1 + [Br], 298.8
C-H: FC(F)(F)N1[CH]CC(Br)CC1 + [H], 398.5
C-H: FC(F)(F)N1CC[C](Br)CC1 + [H], 408.7

**[N-]=[N+]=NCCF**

C-N: [N]=[N+]=[N-] + [CH2]CF, 302.5
C-C: [CH2]N=[N+]=[N-] + [CH2]F, 347.6
C-F: [CH2]CN=[N+]=[N-] + [F], 473.1
C-H: [N-]=[N+]=N[CH]CF + [H], 381.2
C-H: [N-]=[N+]=NC[CH]F + [H], 418.3

**C=Cc1nc2ccc(-c3ccccc3)cc2[nH]1**

C-C: [CH]=C + [c]1nc2ccc(-c3ccccc3)cc2[nH]1, 511.0
C-C: C=Cc1nc2cc[c]cc2[nH]1 + [c]1ccccc1, 495.2
C-H: [CH]=Cc1nc2ccc(-c3ccccc3)cc2[nH]1 + [H], 463.2
C-H: C=[C]c1nc2ccc(-c3ccccc3)cc2[nH]1 + [H], 446.5
C-H: C=Cc1nc2[c]cc(-c3ccccc3)cc2[nH]1 + [H], 479.1
C-H: C=Cc1nc2c[c]c(-c3ccccc3)cc2[nH]1 + [H], 472.3
C-H: C=Cc1nc2ccc(-c3[c]cccc3)cc2[nH]1 + [H], 470.7
C-H: C=Cc1nc2ccc(-c3c[c]ccc3)cc2[nH]1 + [H], 470.8
C-H: C=Cc1nc2ccc(-c3cc[c]cc3)cc2[nH]1 + [H], 472.6
C-H: C=Cc1nc2ccc(-c3ccccc3)[c]c2[nH]1 + [H], 474.8
N-H: C=CC1=Nc2ccc(-c3ccccc3)cc2[N]1 + [H], 396.0

**NC(O)CC=O**

C-N: [NH2] + O=CC[CH]O, 371.4
C-O: N[CH]CC=O + [OH], 396.7
C-C: N[CH]O + [CH2]C=O, 342.7
C-C: [CH2]C(N)O + [CH]=O, 361.1
N-H: [NH]C(O)CC=O + [H], 429.0
C-H: N[C](O)CC=O + [H], 393.5
O-H: NC([O])CC=O + [H], 454.7
C-H: NC(O)[CH]C=O + [H], 391.9
C-H: NC(O)C[C]=O + [H], 377.9

**CC(=O)CCC(N)=O**

C-C: [CH3] + NC(=O)CC[C]=O, 359.8
C-C: C[C]=O + [CH2]CC(N)=O, 358.7
C-C: [CH2]C(C)=O + [CH2]C(N)=O, 346.9
C-C: [CH2]CC(C)=O + N[C]=O, 373.1
C-N: CC(=O)CC[C]=O + [NH2], 417.8
C-H: [CH2]C(=O)CCC(N)=O + [H], 403.5
C-H: CC(=O)[CH]CC(N)=O + [H], 382.2
C-H: CC(=O)C[CH]C(N)=O + [H], 400.8
N-H: CC(=O)CCC([NH])=O + [H], 469.0

**CC(=O)Oc1ncc[nH]1**

C-C: [CH3] + O=[C]Oc1ncc[nH]1, 403.5
C-O: C[C]=O + [O]c1ncc[nH]1, 272.3
C-O: CC([O])=O + [c]1ncc[nH]1, 444.0
C-H: [CH2]C(=O)Oc1ncc[nH]1 + [H], 410.4
C-H: CC(=O)Oc1n[c]c[nH]1 + [H], 494.1
C-H: CC(=O)Oc1nc[c][nH]1 + [H], 504.4
N-H: CC(=O)OC1=NC=C[N]1 + [H], 393.2

**COCNC(=O)C(N)CN**

C-O: [CH3] + NCC(N)C(=O)NC[O], 353.8
C-O: C[O] + [CH2]NC(=O)C(N)CN, 343.2
C-N: [CH2]OC + [NH]C(=O)C(N)CN, 419.2
C-N: COC[NH] + NCC(N)[C]=O, 419.4
C-C: COCN[C]=O + N[CH]CN, 350.7
C-N: COCNC(=O)[CH]CN + [NH2], 357.3
C-C: COCNC(=O)[CH]N + [CH2]N, 318.0
C-N: [CH2]C(N)C(=O)NCOC + [NH2], 373.3
C-H: [CH2]OCNC(=O)C(N)CN + [H], 404.7
C-H: CO[CH]NC(=O)C(N)CN + [H], 395.5
N-H: COC[N]C(=O)C(N)CN + [H], 477.0
C-H: COCNC(=O)[C](N)CN + [H], 363.0
N-H: COCNC(=O)C([NH])CN + [H], 427.1
C-H: COCNC(=O)C(N)[CH]N + [H], 396.2
N-H: COCNC(=O)C(N)C[NH] + [H], 429.7